Bonds broken and formed, calculated (gas phase, 298.15 K, bond dissociation enthalpies in kcal/mol, ±0.5 kcal/mol):

FNC(=S)Nc1ccc(F)cc1 + hydrogen, [H][H] -> fluorobenzene, Fc1ccccc1 + NC(=S)NF; broken C-N in FNC(=S)Nc1ccc(F)cc1 97.8, H-H in hydrogen, [H][H] 104.1; formed C-H in fluorobenzene, Fc1ccccc1 113.7, N-H in NC(=S)NF 101.4; ΔH 201.9 - 215.1 = -13.2 kcal/mol